Calculated tautomers (gas phase, 298.15 K, ±2 kJ/mol)

{"tautomer_a": "C=C(O)OC1CCC=CC1CCO", "tautomer_b": "CC(=O)OC1CCC=CC1CCO", "delta_h_a_to_b_kj_per_mol": -110.2, "delta_g_a_to_b_kj_per_mol": -112.4}